## Reaction energies, calculated (isolated molecules, 298.15 K, ±3 kJ/mol)

reaction: type; ΔH (kJ/mol)
CC(C)(C)CC=CC(=O)CBr + BrBr (bromine) ⇌ CC(C)(C)CC(Br)C(Br)C(=O)CBr: addition of bromine to the C=C bond; -93.0
CC(C)(C)CC=CC(=O)CBr + [H][H] (hydrogen) ⇌ CC(C)(C)CC=CC(O)CBr: hydrogenation of the C=O bond; -62.8
CC(C)(C)CC=CC(=O)CBr + C (methane) ⇌ CC(C)C (isobutane) + CCC=CC(=O)CBr: exchange of groups with methane; 22.8
CC(C)(C)CC=CC(=O)CBr + Br (hydrogen bromide) ⇌ CC(C)(C)CCC(Br)C(=O)CBr: addition of hydrogen bromide to the C=C bond; -54.5
CC(C)(C)CC=CC(=O)CBr + N (ammonia) ⇌ CC(C)(C)CC=CC(=O)CN + Br (hydrogen bromide): exchange of bromine for amino; 10.8
CC(C)(C)CC=CC(=O)CBr + Cl (hydrogen chloride) ⇌ CC(C)(C)CC(Cl)CC(=O)CBr: addition of hydrogen chloride to the C=C bond; -47.8
CC(C)(C)CC=CC(=O)CBr + CO (methanol) ⇌ COC(O)(C=CCC(C)(C)C)CBr: addition of methanol to the carbonyl group; -38.0
CC(C)(C)CC=CC(=O)CBr + Cl (hydrogen chloride) ⇌ CC(C)(C)CCC(Cl)C(=O)CBr: addition of hydrogen chloride to the C=C bond; -42.8
CC(C)(C)CC=CC(=O)CC#N + Cl (hydrogen chloride) ⇌ CC(C)(C)CC(Cl)CC(=O)CC#N: addition of hydrogen chloride to the C=C bond; -45.5
CC(C)(C)CC=CC(=O)CC#N + C (methane) ⇌ CC(C)(C)CC=CC=O + CCC#N: exchange of groups with methane; 24.2
CC(C)(C)CC=CC(=O)CC#N + NO (hydroxylamine) ⇌ CC(C)(C)CC=CC(CC#N)=NO + O (water): oxime formation; -50.9
CC(C)(C)CC=CC(=O)CC#N + Cl (hydrogen chloride) ⇌ CC(C)(C)CCC(Cl)C(=O)CC#N: addition of hydrogen chloride to the C=C bond; -37.5
CC(C)(C)CC=CC(=O)CC#N + [H][H] (hydrogen) ⇌ CC(C)(C)CC=CC(O)CC#N: hydrogenation of the C=O bond; -62.3
CC(C)(C)CC=CC(=O)CC#N + ClCl (chlorine) ⇌ CC(C)(C)C(Cl)C=CC(=O)CC#N + Cl (hydrogen chloride): chlorination of a saturated carbon; -121.5
CC(C)(C)CC=CC(=O)CC#N + O (water) ⇌ CC(C)(C)CCC(O)C(=O)CC#N: addition of water to the C=C bond; -23.3
CC(C)(C)CC=CC(=O)CC#N + O (water) ⇌ CC(C)(C)CC=CC(O)(O)CC#N: hydration of the carbonyl group; -17.6
CC(C)(C)CC=CC(=O)CC(=O)O + Cl (hydrogen chloride) ⇌ CC(C)(C)CC(Cl)CC(=O)CC(=O)O: addition of hydrogen chloride to the C=C bond; -45.1
CC(C)(C)CC=CC(=O)CC(=O)O + C (methane) ⇌ C=CC(=O)CC(=O)O + CCC(C)(C)C: exchange of groups with methane; 32.2
CC(C)(C)CC=CC(=O)CC(=O)O + O (water) ⇌ CC(C)(C)CCC(O)C(=O)CC(=O)O: addition of water to the C=C bond; -32.4
CC(C)(C)CC=CC(=O)CC(=O)O + ClCl (chlorine) ⇌ CC(C)(C)C(Cl)C=CC(=O)CC(=O)O + Cl (hydrogen chloride): chlorination of a saturated carbon; -121.9
CC(C)(C)CC=CC(=O)CC(=O)O + CO (methanol) ⇌ COC(O)(C=CCC(C)(C)C)CC(=O)O: addition of methanol to the carbonyl group; -30.3
CC(C)(C)CC=CC(=O)CC(=O)O + Br (hydrogen bromide) ⇌ CC(C)(C)CCC(Br)C(=O)CC(=O)O: addition of hydrogen bromide to the C=C bond; -53.7
CC(C)(C)CC=CC(=O)CC(=O)O + CO (methanol) ⇌ COC(=O)CC(=O)C=CCC(C)(C)C + O (water): esterification with methanol; -23.3
CC(C)(C)CC=CC(=O)CC(=O)O + C=CC=C (1,3-butadiene) ⇌ CC(C)(C)CC1CC=CCC1C(=O)CC(=O)O: Diels-Alder reaction with 1,3-butadiene; -140.8
CC(C)(C)CC=CC(=O)CC(C)(C)C + Br (hydrogen bromide) ⇌ CC(C)(C)CCC(Br)C(=O)CC(C)(C)C: addition of hydrogen bromide to the C=C bond; -56.3
CC(C)(C)CC=CC(=O)CC(C)(C)C + Cl (hydrogen chloride) ⇌ CC(C)(C)CC(=O)CC(Cl)CC(C)(C)C: addition of hydrogen chloride to the C=C bond; -49.9
CC(C)(C)CC=CC(=O)CC(C)(C)C + BrBr (bromine) ⇌ CC(C)(C)CC(=O)C(Br)C(Br)CC(C)(C)C: addition of bromine to the C=C bond; -101.3
CC(C)(C)CC=CC(=O)CC(C)(C)C + [H][H] (hydrogen) ⇌ CC(C)(C)CCCC(=O)CC(C)(C)C: hydrogenation of the C=C bond; -110.0
CC(C)(C)CC=CC(=O)CC(C)(C)C + O (water) ⇌ CC(C)(C)CC(=O)CC(O)CC(C)(C)C: addition of water to the C=C bond; -30.0
CC(C)(C)CC=CC(=O)CC(C)(C)C + O (water) ⇌ CC(C)(C)CC=CC(O)(O)CC(C)(C)C: hydration of the carbonyl group; -1.5
CC(C)(C)CC=CC(=O)CC(C)(C)C + C (methane) ⇌ CC(C)C (isobutane) + CCC(=O)C=CCC(C)(C)C: exchange of groups with methane; 16.9
CC(C)(C)CC=CC(=O)CC(C)(C)C + C=CC=C (1,3-butadiene) ⇌ CC(C)(C)CC(=O)C1CC=CCC1CC(C)(C)C: Diels-Alder reaction with 1,3-butadiene; -144.7